**Conformers, calculated (isolated molecules, atoms numbered as in the SMILES, hydrogens last, ±0.1 kcal/mol)**

**C=C(CO/C=C\B(O)O)c1ccc(F)cc1**

| conformer | shape | ΔE (kcal/mol) |
| --- | --- | --- |
| 1 | C1-C2-C3-O4 -130°; C2-C3-O4-C5 68°; C3-O4-C5-C6 -161°; C5-C6-B7-O8 2°; C6-B7-O8-H23 0° | 0.00 |
| 2 | C1-C2-C3-O4 -129°; C2-C3-O4-C5 -174°; C3-O4-C5-C6 164°; C5-C6-B7-O8 179°; C6-B7-O8-H23 179° | 0.49 |
| 3 | C1-C2-C3-O4 -11°; C2-C3-O4-C5 166°; C3-O4-C5-C6 163°; C5-C6-B7-O8 -2°; C6-B7-O8-H23 0° | 1.45 |

**C=C(CO/C=C/B(O)O)c1ccco1**

| conformer | shape | ΔE (kcal/mol) |
| --- | --- | --- |
| 1 | C1-C2-C3-O4 117°; C2-C3-O4-C5 177°; C3-O4-C5-C6 0°; C5-C6-B7-O8 -180°; C6-B7-O8-H21 0° | 0.00 |
| 2 | C1-C2-C3-O4 134°; C2-C3-O4-C5 -74°; C3-O4-C5-C6 0°; C5-C6-B7-O8 -179°; C6-B7-O8-H21 1° | 0.42 |
| 3 | C1-C2-C3-O4 -117°; C2-C3-O4-C5 -178°; C3-O4-C5-C6 -1°; C5-C6-B7-O8 177°; C6-B7-O8-H21 180° | 0.98 |
| 4 | C1-C2-C3-O4 116°; C2-C3-O4-C5 178°; C3-O4-C5-C6 0°; C5-C6-B7-O8 -1°; C6-B7-O8-H21 180° | 2.45 |
| 5 | C1-C2-C3-O4 1°; C2-C3-O4-C5 -179°; C3-O4-C5-C6 0°; C5-C6-B7-O8 -180°; C6-B7-O8-H21 180° | 2.64 |